## Electron affinities of radicals, calculated (gas phase, 298.15 K, machine-learned potential, ±0.5 kcal/mol)

radical: anion; electron affinity (kcal/mol)
CC(CC(N)=O)P([O])(=O)O: CC(CC(N)=O)P(=O)([O-])O; 106.0